Conformers, computed (gas phase, atoms numbered as in the SMILES, hydrogens last, from a machine-learned potential, ±0.4 kJ/mol)

O=C(N[C@@H]1CC[C@@]2(B(O)O)CCC[C@H]12)n1cc2ccccc2n1

conformer	shape	energy above the lowest (kJ/mol)
1	O1-C2-N3-C4 11°; C2-N3-C4-C5 -170°; C6-C7-B8-O9 176°; C7-B8-O9-H30 175°; C7-B8-O10-H31 -170°; hydrogen bond N3-H···O10 2.18 Å	0.00
2	O1-C2-N3-C4 -3°; C2-N3-C4-C5 -66°; C6-C7-B8-O9 -1°; C7-B8-O9-H30 -179°; C7-B8-O10-H31 -1°	7.43

O=C(N[C@@H]1CC[C@]2(B(O)O)CCC[C@@H]12)n1cc2ccccc2n1

conformer	shape	energy above the lowest (kJ/mol)
1	O1-C2-N3-C4 -1°; C2-N3-C4-C5 -110°; C6-C7-B8-O9 -79°; C7-B8-O9-H30 -2°; C7-B8-O10-H31 -178°	0.00
2	O1-C2-N3-C4 5°; C2-N3-C4-C5 -154°; C6-C7-B8-O9 -155°; C7-B8-O9-H30 -180°; C7-B8-O10-H31 180°	6.92
3	O1-C2-N3-C4 6°; C2-N3-C4-C5 -147°; C6-C7-B8-O9 23°; C7-B8-O9-H30 180°; C7-B8-O10-H31 -180°	7.13
4	O1-C2-N3-C4 0°; C2-N3-C4-C5 -104°; C6-C7-B8-O9 -156°; C7-B8-O9-H30 179°; C7-B8-O10-H31 179°	8.20

O=C(N[C@@H]1CC[C@@H]2[C@@H]3CCC[C@@H]3[C@@]2(C(F)F)N1)c1ccccc1

conformer	shape	energy above the lowest (kJ/mol)
1	O1-C2-N3-C4 7°; C2-N3-C4-C5 -165°; C12-C13-C14-F15 -162°; O1-C2-C18-C19 159°	0.00
2	O1-C2-N3-C4 -1°; C2-N3-C4-C5 -86°; C12-C13-C14-F15 -163°; O1-C2-C18-C19 -17°	2.00
3	O1-C2-N3-C4 1°; C2-N3-C4-C5 -79°; C12-C13-C14-F15 51°; O1-C2-C18-C19 -157°	5.77
4	O1-C2-N3-C4 -1°; C2-N3-C4-C5 -85°; C12-C13-C14-F15 -58°; O1-C2-C18-C19 162°	9.81
5	O1-C2-N3-C4 0°; C2-N3-C4-C5 69°; C12-C13-C14-F15 -156°; O1-C2-C18-C19 -22°; hydrogen bond N17-H···O1 2.28 Å	10.61

O=C(N[C@@H]1CC[C@@H]2[C@@H]3CCC[C@@H]3[C@]2(C(F)F)N1)c1ccccc1

conformer	shape	energy above the lowest (kJ/mol)
1	O1-C2-N3-C4 7°; C2-N3-C4-C5 -175°; C12-C13-C14-F15 50°; O1-C2-C18-C19 159°	0.00
2	O1-C2-N3-C4 3°; C2-N3-C4-C5 -82°; C12-C13-C14-F15 -70°; O1-C2-C18-C19 -21°	1.62
3	O1-C2-N3-C4 6°; C2-N3-C4-C5 -173°; C12-C13-C14-F15 166°; O1-C2-C18-C19 158°	4.69
4	O1-C2-N3-C4 10°; C2-N3-C4-C5 -174°; C12-C13-C14-F15 -67°; O1-C2-C18-C19 -156°	5.18
5	O1-C2-N3-C4 -3°; C2-N3-C4-C5 -93°; C12-C13-C14-F15 -70°; O1-C2-C18-C19 156°	8.39

O=C(N[C@@H]1CC[C@@H]2C[C@H](OC(F)(F)F)N[C@@]2(S)C1)[C@@H]1CCCOC1

conformer	shape	energy above the lowest (kJ/mol)
1	O1-C2-N3-C4 2°; C2-N3-C4-C5 -77°; C8-C9-O10-C11 153°; C9-O10-C11-F12 175°; N15-C16-S17-H36 35°; N3 on C4 axial; C8 on C7 equatorial; N15 on C16 equatorial; S17 on C16 axial; C2 on C19 axial; hydrogen bond N3-H···O23 2.17 Å	0.00
2	O1-C2-N3-C4 2°; C2-N3-C4-C5 -82°; C8-C9-O10-C11 99°; C9-O10-C11-F12 -54°; N15-C16-S17-H36 -47°; hydrogen bond N3-H···O23 2.03 Å	0.32
3	O1-C2-N3-C4 -6°; C2-N3-C4-C5 -82°; C8-C9-O10-C11 95°; C9-O10-C11-F12 65°; N15-C16-S17-H36 -48°	5.87
4	O1-C2-N3-C4 3°; C2-N3-C4-C5 64°; C8-C9-O10-C11 156°; C9-O10-C11-F12 -65°; N15-C16-S17-H36 144°	6.43
5	O1-C2-N3-C4 4°; C2-N3-C4-C5 -165°; C8-C9-O10-C11 91°; C9-O10-C11-F12 64°; N15-C16-S17-H36 -35°; hydrogen bond N3-H···O23 2.04 Å	15.21

O=C(N[C@@H]1CC[C@@H]2CC[C@@H]21)[C@H]1C[C@H]2CCCO[C@@H]2C1

conformer	shape	energy above the lowest (kJ/mol)
1	O1-C2-N3-C4 7°; C2-N3-C4-C5 -170°; O1-C2-C11-C12 -80°; C12 on C13 equatorial; C19 on C18 equatorial	0.00
2	O1-C2-N3-C4 7°; C2-N3-C4-C5 -172°; O1-C2-C11-C12 -87°; C12 on C13 equatorial; C19 on C18 equatorial	0.06
3	O1-C2-N3-C4 0°; C2-N3-C4-C5 -147°; O1-C2-C11-C12 -37°; C12 on C13 equatorial; C19 on C18 equatorial	1.09
4	O1-C2-N3-C4 -5°; C2-N3-C4-C5 -77°; O1-C2-C11-C12 88°; C12 on C13 equatorial; C19 on C18 equatorial	7.23